Geometry (computed, gas phase, Å, at the energy minimum)

**Fc1ccc(S)cn1, C5H4FNS**

Rotational constants (GHz): 5.804, 0.993, 0.848

12
Fc1ccc(S)cn1
S 1.70 1.27 1.73
H -0.34 2.29 -0.16
C -0.27 -1.51 -0.39
N -1.14 0.62 -1.06
H 1.27 2.52 1.51
F -1.95 -1.25 -1.99
C -1.11 -0.68 -1.13
C 0.59 0.50 0.60
H 1.26 -1.49 1.11
H -0.31 -2.58 -0.51
C 0.59 -0.90 0.50
C -0.30 1.21 -0.20

**N#Cc1ccc(Br)cn1, C6H3BrN2**

Rotational constants (GHz): 5.847, 0.479, 0.443

12
N#Cc1ccc(Br)cn1
C -0.55 -1.43 0.33
H -2.37 -0.53 -0.37
N 1.85 3.20 -0.60
C -1.32 -0.39 -0.17
C 0.81 -1.23 0.57
N 1.41 -0.07 0.34
C 1.35 2.18 -0.39
C -0.69 0.82 -0.42
C 0.67 0.93 -0.14
H 1.41 -2.03 0.97
Br -1.32 -3.10 0.69
H -1.23 1.67 -0.81

**N#Cc1ccc(C(=O)O)cn1, C7H4N2O2**

Rotational constants (GHz): 3.955, 0.592, 0.515

15
N#Cc1ccc(C(=O)O)cn1
H -1.73 1.36 -0.15
C 1.06 -0.54 -0.30
H 1.94 -0.70 -0.91
C -1.00 0.62 0.13
C -0.26 -1.92 2.72
N -0.40 -2.56 3.67
O 1.40 0.98 -2.57
C -1.14 -0.17 1.26
H -1.99 -0.07 1.92
H 1.41 1.57 -3.33
C 0.12 0.43 -0.67
N 0.94 -1.29 0.79
C 0.28 1.27 -1.88
O -0.50 2.12 -2.22
C -0.14 -1.10 1.54

**N#Cc1ccc(C(N)=O)nc1, C7H5N3O**

Rotational constants (GHz): 3.869, 0.600, 0.520

16
N#Cc1ccc(C(N)=O)nc1
N -3.08 -2.74 -1.86
H -0.88 2.16 0.02
N 2.63 0.80 1.31
H -2.63 0.66 -1.02
C -1.39 -1.08 -0.81
C -2.33 -2.00 -1.39
H 0.10 -2.60 -0.45
C 0.47 0.54 0.30
C -0.15 -1.55 -0.36
O 1.31 2.63 1.05
C -1.68 0.27 -0.68
H 2.72 -0.19 1.15
C -0.73 1.10 -0.11
C 1.51 1.44 0.92
N 0.76 -0.76 0.19
H 3.38 1.33 1.72

**N#Cc1ccc(C=O)cn1, C7H4N2O**

Rotational constants (GHz): 5.291, 0.728, 0.640

14
N#Cc1ccc(C=O)cn1
O 1.56 2.91 -0.59
H -0.16 3.19 0.42
C -0.58 -1.51 0.17
C -1.01 -2.89 0.28
C 0.55 2.50 -0.06
N -1.32 -4.00 0.34
C 0.19 1.07 -0.00
C 0.62 -1.23 -0.47
H -1.64 1.41 1.07
H 1.93 0.39 -1.05
C 1.01 0.10 -0.56
N -1.39 -0.59 0.72
C -0.99 0.67 0.62
H 1.21 -2.03 -0.89

**N#Cc1ccc(C=O)nc1, C7H4N2O**

Rotational constants (GHz): 5.284, 0.729, 0.640

14
N#Cc1ccc(C=O)nc1
C 0.87 -0.43 -0.98
C -0.05 0.59 -1.07
N 2.64 -3.08 0.53
H -2.42 2.11 0.92
O -2.03 2.66 -0.99
H 1.51 -0.70 -1.80
H -0.18 1.18 -1.97
C -1.85 1.97 -0.01
C 0.12 -0.77 1.29
H 0.17 -1.30 2.23
C -0.84 0.88 0.04
C 1.89 -2.21 0.39
N -0.77 0.22 1.20
C 0.95 -1.13 0.23